Bonds broken and formed, calculated (gas phase, 298.15 K, bond dissociation enthalpies in kcal/mol, from a machine-learned potential, ±0.5 kcal/mol):

Cc1ccc(C)nn1 + bromine, BrBr -> Cc1ccc(Br)nn1 + bromomethane, CBr; broken C-C in Cc1ccc(C)nn1 101.5, Br-Br in bromine, BrBr 46.0; formed C-Br in Cc1ccc(Br)nn1 77.6, C-Br in bromomethane, CBr 70.2; ΔH 147.5 - 147.8 = -0.3 kcal/mol

Cc1ccc(N)nn1 + bromine, BrBr -> NBr + Cc1ccc(Br)nn1; broken N-C in Cc1ccc(N)nn1 105.5, Br-Br in bromine, BrBr 46.0; formed N-Br in NBr 52.1, C-Br in Cc1ccc(Br)nn1 77.6; ΔH 151.5 - 129.7 = 21.8 kcal/mol

Fc1ccc(Br)nn1 + chloromethane, CCl -> fluoromethane, CF + Clc1ccc(Br)nn1; broken F-C in Fc1ccc(Br)nn1 125.2, C-Cl in chloromethane, CCl 83.6; formed F-C in fluoromethane, CF 110.3, C-Cl in Clc1ccc(Br)nn1 92.8; ΔH 208.8 - 203.1 = 5.7 kcal/mol

Fc1ccc(Cl)nn1 + hydrogen fluoride, F -> Fc1ccc(F)nn1 + hydrogen chloride, Cl; broken C-Cl in Fc1ccc(Cl)nn1 93.0, F-H in hydrogen fluoride, F 136.3; formed C-F in Fc1ccc(F)nn1 125.3, Cl-H in hydrogen chloride, Cl 103.0; ΔH 229.3 - 228.3 = 1.0 kcal/mol

Fc1ccc(S)nn1 + hydrogen chloride, Cl -> Fc1nnc(S)cc1Cl + hydrogen, [H][H]; broken C-H in Fc1ccc(S)nn1 113.5, Cl-H in hydrogen chloride, Cl 103.0; formed C-Cl in Fc1nnc(S)cc1Cl 94.0, H-H in hydrogen, [H][H] 104.1; ΔH 216.5 - 198.1 = 18.4 kcal/mol

N#Cc1ccc(F)nn1 + methane, C -> Cc1ccc(F)nn1 + hydrogen cyanide, C#N; broken C-C in N#Cc1ccc(F)nn1 125.9, C-H in methane, C 104.7; formed C-C in Cc1ccc(F)nn1 102.9, C-H in hydrogen cyanide, C#N 126.3; ΔH 230.6 - 229.2 = 1.4 kcal/mol

N#Cc1ccc(N)nn1 + ammonia, N -> Nc1ccc(N)nn1 + hydrogen cyanide, C#N; broken C-C in N#Cc1ccc(N)nn1 128.0, N-H in ammonia, N 107.2; formed C-N in Nc1ccc(N)nn1 104.5, C-H in hydrogen cyanide, C#N 126.3; ΔH 235.2 - 230.8 = 4.4 kcal/mol

NCc1ccc(F)nn1 + hydrogen fluoride, F -> fluorine, FF + NCc1cccnn1; broken F-C in NCc1ccc(F)nn1 125.5, F-H in hydrogen fluoride, F 136.3; formed F-F in fluorine, FF 38.3, C-H in NCc1cccnn1 108.8; ΔH 261.8 - 147.1 = 114.7 kcal/mol